Computed reaction enthalpies from bond strengths (gas phase, 298.15 K, bond dissociation enthalpies in kcal/mol, ±0.6 kcal/mol)

CC(=O)C(CO)NC(=O)c1ccccc1 + [H][H] -> CC(=O)CCO + NC(=O)c1ccccc1; broken C-N in CC(=O)C(CO)NC(=O)c1ccccc1 90.2, H-H in [H][H] 104.1; formed C-H in CC(=O)CCO 94.0, N-H in NC(=O)c1ccccc1 110.4; ΔH 194.3 - 204.4 = -10.1 kcal/mol

CC(=O)C(NC(=O)c1ccccc1)S(C)(=O)=O + [H][H] -> C + CS(=O)(=O)C(C=O)NC(=O)c1ccccc1; broken C-C in CC(=O)C(NC(=O)c1ccccc1)S(C)(=O)=O 90.8, H-H in [H][H] 104.1; formed C-H in C 104.7, C-H in CS(=O)(=O)C(C=O)NC(=O)c1ccccc1 94.0; ΔH 194.9 - 198.7 = -3.8 kcal/mol